Computed reaction enthalpies from bond strengths (gas phase, 298.15 K, bond dissociation enthalpies in kcal/mol, ±0.5 kcal/mol):

CS(=O)(=O)C(=C=O)CC1CCC1 + [H][H] (hydrogen) → CC1CCC1 (methylcyclobutane) + CS(=O)(=O)C=C=O
Broken: C-C in CS(=O)(=O)C(=C=O)CC1CCC1 95.6, H-H in [H][H] (hydrogen) 104.1
Formed: C-H in CC1CCC1 (methylcyclobutane) 100.5, C-H in CS(=O)(=O)C=C=O 105.9
ΔH = 199.7 - 206.4 = -6.7 kcal/mol

C=Cc1cnns1 + C (methane) → Cc1cnns1 + C=C (ethylene)
Broken: C-C in C=Cc1cnns1 122.2, C-H in C (methane) 104.7
Formed: C-C in Cc1cnns1 109.9, C-H in C=C (ethylene) 110.5
ΔH = 226.9 - 220.4 = 6.5 kcal/mol